Enthalpies of isomers, calculated (isolated molecules, 298.15 K, ±0.3 kcal/mol)

C13H23N5O5

{"isomer": "CO[C@H](O)[C@H]1C[C@@](CN)(N(C)C)C[C@]1(N)OC(=O)c1cnno1", "delta_h_relative_to_the_lowest_isomer_listed_kcal_per_mol": 0.0}
{"isomer": "CO[C@H](O)[C@@H]1C[C@](CN)(N(C)C)C[C@]1(N)OC(=O)c1cnno1", "delta_h_relative_to_the_lowest_isomer_listed_kcal_per_mol": 1.0}
{"isomer": "CO[C@H](O)[C@@H]1C[C@](CN)(N(C)C)C[C@@]1(N)OC(=O)c1cnno1", "delta_h_relative_to_the_lowest_isomer_listed_kcal_per_mol": 1.2}
{"isomer": "CO[C@H](O)[C@@H]1C[C@@](CN)(N(C)C)C[C@]1(N)OC(=O)c1cnno1", "delta_h_relative_to_the_lowest_isomer_listed_kcal_per_mol": 1.7}

C10H10N2OS

{"isomer": "C#CN1c2nsc(CO)c2[C@H]2CC[C@H]21", "delta_h_relative_to_the_lowest_isomer_listed_kcal_per_mol": 0.0}
{"isomer": "C#CN1c2nsc(CO)c2[C@H]2CC[C@@H]21", "delta_h_relative_to_the_lowest_isomer_listed_kcal_per_mol": 28.1}

C16H21N3O2S

{"isomer": "C=C[C@H]1C[C@H](/C=N/[C@]23CCCc4snnc4[C@@H]2CCCO3)O1", "delta_h_relative_to_the_lowest_isomer_listed_kcal_per_mol": 0.0}
{"isomer": "C=C[C@H]1C[C@H](/C=N/[C@@]23CCCc4snnc4[C@H]2CCCO3)O1", "delta_h_relative_to_the_lowest_isomer_listed_kcal_per_mol": 0.5}
{"isomer": "C=C[C@H]1C[C@H](/C=N/[C@]23CCCc4snnc4[C@H]2CCCO3)O1", "delta_h_relative_to_the_lowest_isomer_listed_kcal_per_mol": 1.3}
{"isomer": "C=C[C@H]1C[C@H](/C=N\\[C@@]23CCCc4snnc4[C@H]2CCCO3)O1", "delta_h_relative_to_the_lowest_isomer_listed_kcal_per_mol": 4.8}

C9H13NO2

{"isomer": "CC#C[C@H]1COC(=O)[C@@H]1N(C)C", "delta_h_relative_to_the_lowest_isomer_listed_kcal_per_mol": 0.0}
{"isomer": "CC#C[C@H]1COC(=O)[C@H]1N(C)C", "delta_h_relative_to_the_lowest_isomer_listed_kcal_per_mol": 1.8}

C5H10F3P

{"isomer": "CP(C)CCC(F)(F)F", "delta_h_relative_to_the_lowest_isomer_listed_kcal_per_mol": 0.0}
{"isomer": "CP(C)[C@H](F)CC(F)F", "delta_h_relative_to_the_lowest_isomer_listed_kcal_per_mol": 14.7}

C6H11BO4

{"isomer": "CC#CC[C@H](O)[C@H](O)B(O)O", "delta_h_relative_to_the_lowest_isomer_listed_kcal_per_mol": 0.0}
{"isomer": "CC#CC[C@H](O)[C@@H](O)B(O)O", "delta_h_relative_to_the_lowest_isomer_listed_kcal_per_mol": 2.1}